## Conformers (calculated, gas phase, atoms numbered as in the SMILES, hydrogens last, ±0.4 kJ/mol)

### NS(=O)(=O)[C@@]1(C(=O)c2nnsn2)OC[C@H]2NCCC[C@@H]2[C@H]1C(F)F

| conformer | shape | energy above the lowest (kJ/mol) |
| --- | --- | --- |
| 1 | H25-N1-S2-O3 38°; N1-S2-C5-C6 -80°; S2-C5-C6-O7 -99°; C5-C6-C8-N9 -53°; C20-C21-C22-F23 31°; S2 on C5 axial; C6 on C5 equatorial; N16 on C15 equatorial; C19 on C20 equatorial; C22 on C21 equatorial; C14 on C15 equatorial; C21 on C20 equatorial; hydrogen bond N1-H···N9 2.02 Å | 0.0 |
| 2 | H25-N1-S2-O3 54°; N1-S2-C5-C6 57°; S2-C5-C6-O7 -22°; C5-C6-C8-N9 39°; C20-C21-C22-F23 174°; S2 on C5 axial; C6 on C5 equatorial; N16 on C15 equatorial; C19 on C20 equatorial; C22 on C21 equatorial; C14 on C15 equatorial; C21 on C20 equatorial; hydrogen bond N1-H···O7 2.17 Å | 3.6 |
| 3 | H25-N1-S2-O3 54°; N1-S2-C5-C6 56°; S2-C5-C6-O7 -20°; C5-C6-C8-N9 -141°; C20-C21-C22-F23 174°; S2 on C5 axial; C6 on C5 equatorial; N16 on C15 equatorial; C19 on C20 equatorial; C22 on C21 equatorial; C14 on C15 equatorial; C21 on C20 equatorial; hydrogen bond N1-H···O7 2.16 Å | 8.0 |
| 4 | H25-N1-S2-O3 33°; N1-S2-C5-C6 59°; S2-C5-C6-O7 -13°; C5-C6-C8-N9 -156°; C20-C21-C22-F23 -67°; S2 on C5 axial; C6 on C5 equatorial; N16 on C15 equatorial; C19 on C20 equatorial; C22 on C21 equatorial; C14 on C15 equatorial; C21 on C20 equatorial; hydrogen bond N1-H···O7 2.21 Å | 13.9 |
| 5 | H25-N1-S2-O3 -172°; N1-S2-C5-C6 -46°; S2-C5-C6-O7 115°; C5-C6-C8-N9 112°; C20-C21-C22-F23 -59° | 18.9 |

### C#CN1C[C@@]2(S(N)(=O)=O)[C@@](C)(CCO)C[C@@]2(C)[C@H](N)CS1

| conformer | shape | energy above the lowest (kJ/mol) |
| --- | --- | --- |
| 1 | C4-C5-S6-N7 49°; C5-S6-N7-H25 147°; C5-C10-C12-C13 -86°; C10-C12-C13-O14 69°; C12-C13-O14-H34 -69° | 0.0 |
| 2 | C4-C5-S6-N7 47°; C5-S6-N7-H25 -97°; C5-C10-C12-C13 178°; C10-C12-C13-O14 -57°; C12-C13-O14-H34 -178° | 12.6 |
| 3 | C4-C5-S6-N7 -68°; C5-S6-N7-H25 91°; C5-C10-C12-C13 -95°; C10-C12-C13-O14 63°; C12-C13-O14-H34 -171° | 13.5 |
| 4 | C4-C5-S6-N7 -70°; C5-S6-N7-H25 94°; C5-C10-C12-C13 179°; C10-C12-C13-O14 -58°; C12-C13-O14-H34 -179° | 14.0 |
| 5 | C4-C5-S6-N7 48°; C5-S6-N7-H25 137°; C5-C10-C12-C13 170°; C10-C12-C13-O14 -165°; C12-C13-O14-H34 -173° | 16.2 |

### O=CN1CCC(F)CC1

| conformer | shape | energy above the lowest (kJ/mol) |
| --- | --- | --- |
| 1 | O1-C2-N3-C4 -3° | 0.0 |
| 2 | O1-C2-N3-C4 176° | 2.4 |
| 3 | O1-C2-N3-C4 3° | 21.6 |